Vibrations, calculated (gas phase, harmonic):

CSCNC(=O)CP(=O)(O)O, C4H10NO4PS

Vibrational wavenumbers, cm⁻¹: 30, 39, 66, 82, 99, 126, 166, 189, 232, 266, 277, 320, 368, 402, 420, 427, 496, 519, 608, 697, 716, 727, 771, 796, 849, 868, 903, 966, 974, 979, 1028, 1047, 1074, 1157, 1189, 1220, 1272, 1310, 1345, 1358, 1368, 1445, 1464, 1475, 1486, 1569, 1704, 3051, 3069, 3085, 3134, 3142, 3153, 3155, 3452, 3646, 3847
Zero-point energy: 4.316 eV
Entropy at 298.15 K (vibrations below 60 cm^-1 counted as 60): 485.3 J/(mol K)
Rotational constants (GHz): 2.325, 0.344, 0.333

CSCNC(=O)CSC, C5H11NOS2

Vibrational wavenumbers, cm⁻¹: 47, 56, 68, 88, 116, 164, 180, 189, 234, 277, 319, 372, 448, 558, 632, 647, 711, 728, 762, 790, 843, 884, 961, 976, 985, 1013, 1048, 1104, 1194, 1248, 1265, 1289, 1331, 1361, 1366, 1442, 1459, 1473, 1478, 1482, 1493, 1558, 1740, 3041, 3052, 3068, 3081, 3126, 3130, 3144, 3147, 3150, 3152, 3571
Zero-point energy: 4.404 eV
Entropy at 298.15 K (vibrations below 60 cm^-1 counted as 60): 455.4 J/(mol K)
Rotational constants (GHz): 1.727, 0.689, 0.610

CSCNC(=O)C[N+](=O)[O-], C4H8N2O3S

Vibrational wavenumbers, cm⁻¹: 31, 42, 70, 80, 102, 159, 177, 240, 309, 348, 436, 449, 540, 587, 663, 688, 716, 766, 794, 846, 948, 968, 978, 1003, 1048, 1103, 1216, 1272, 1287, 1330, 1336, 1366, 1410, 1460, 1464, 1474, 1486, 1570, 1617, 1754, 3051, 3084, 3108, 3141, 3151, 3154, 3203, 3592
Zero-point energy: 3.696 eV
Entropy at 298.15 K (vibrations below 60 cm^-1 counted as 60): 445.6 J/(mol K)
Rotational constants (GHz): 2.305, 0.571, 0.517